Enthalpies of isomers of C7H7NO3, calculated (isolated molecules, 298.15 K, machine-learned potential, ±0.5 kcal/mol)

isomer: relative enthalpy (kcal/mol)
- COC(=O)c1cccc(O)n1: 2.0
- CC(=O)Oc1ccc(O)nc1: 2.1
- O=C(O)c1ccc(CO)nc1: 0.0